Computed bonds broken and formed (gas phase, 298.15 K, bond dissociation enthalpies in kJ/mol, from a machine-learned potential, ±2 kJ/mol)

C#CC(N)CF + hydrogen peroxide, OO → C#CC(N)O + OCF: ΔH -249.5 kJ/mol
  broken: C-C in C#CC(N)CF 308.4, O-O in hydrogen peroxide, OO 209.5
  formed: C-O in C#CC(N)O 335.9, C-O in OCF 431.5

CCCC#CCC=O + chlorine, ClCl → CCCC#CC(Cl)C=O + hydrogen chloride, Cl: ΔH -106.1 kJ/mol
  broken: C-H in CCCC#CCC=O 341.2, Cl-Cl in chlorine, ClCl 242.0
  formed: C-Cl in CCCC#CC(Cl)C=O 258.2, H-Cl in hydrogen chloride, Cl 431.1